**Vibrations of FC(F)[C@@H]1CCCS[C@@H]1Cl, C6H9ClF2S (computed, gas phase, harmonic)**

Harmonic vibrations (cm^-1): 71, 101, 132, 155, 212, 257, 294, 323, 389, 408, 452, 507, 554, 619, 674, 700, 792, 838, 876, 932, 960, 1050, 1066, 1093, 1115, 1132, 1147, 1165, 1221, 1236, 1271, 1294, 1307, 1330, 1351, 1389, 1398, 1407, 1439, 1472, 1488, 1502, 3038, 3040, 3050, 3055, 3086, 3106, 3118, 3120, 3132
Zero-point energy: 92.7 kcal/mol
Entropy at 298.15 K (vibrations below 60 cm^-1 counted as 60): 411.0 J/(mol K)
Rotational constants (GHz): 1.356, 0.752, 0.613